## Computed deprotonation enthalpy by substituent (gas phase, 298.15 K, from a machine-learned potential, ±0.6 kcal/mol)

{"substituent": "cyano", "molecule": "N#Cc1cc([N+](=O)[O-])[nH]n1", "product": "N#Cc1cc([N+](=O)[O-])[n-]n1", "deprotonation_enthalpy_kcal_per_mol": 314.8}
{"substituent": "4-cyanophenyl", "molecule": "N#Cc1ccc(-c2cc([N+](=O)[O-])[nH]n2)cc1", "product": "N#Cc1ccc(-c2cc([N+](=O)[O-])[n-]n2)cc1", "deprotonation_enthalpy_kcal_per_mol": 319.2}
{"substituent": "carbamoyl", "molecule": "NC(=O)c1cc([N+](=O)[O-])[nH]n1", "product": "NC(=O)c1cc([N+](=O)[O-])[n-]n1", "deprotonation_enthalpy_kcal_per_mol": 321.9}
{"substituent": "fluoromethyl", "molecule": "O=[N+]([O-])c1cc(CF)n[nH]1", "product": "O=[N+]([O-])c1cc(CF)n[n-]1", "deprotonation_enthalpy_kcal_per_mol": 326.4}
{"substituent": "methylthio", "molecule": "CSc1cc([N+](=O)[O-])[nH]n1", "product": "CSc1cc([N+](=O)[O-])[n-]n1", "deprotonation_enthalpy_kcal_per_mol": 328.1}
{"substituent": "vinyl", "molecule": "C=Cc1cc([N+](=O)[O-])[nH]n1", "product": "C=Cc1cc([N+](=O)[O-])[n-]n1", "deprotonation_enthalpy_kcal_per_mol": 329.3}
{"substituent": "H", "molecule": "O=[N+]([O-])c1ccn[nH]1", "product": "O=[N+]([O-])c1ccn[n-]1", "deprotonation_enthalpy_kcal_per_mol": 332.1}
{"substituent": "dimethylamino", "molecule": "CN(C)c1cc([N+](=O)[O-])[nH]n1", "product": "CN(C)c1cc([N+](=O)[O-])[n-]n1", "deprotonation_enthalpy_kcal_per_mol": 333.7}

{"substituent": "hydroxy", "molecule": "O=C(OCCc1ccccc1)C(O)O", "product": "O=C(OCCc1ccccc1)C([O-])O", "deprotonation_enthalpy_kcal_per_mol": 352.9}
{"substituent": "trifluoromethyl", "molecule": "O=C(OCCc1ccccc1)C(O)C(F)(F)F", "product": "O=C(OCCc1ccccc1)C([O-])C(F)(F)F", "deprotonation_enthalpy_kcal_per_mol": 353.2}
{"substituent": "methoxycarbonyl", "molecule": "COC(=O)C(O)C(=O)OCCc1ccccc1", "product": "COC(=O)C([O-])C(=O)OCCc1ccccc1", "deprotonation_enthalpy_kcal_per_mol": 359.1}
{"substituent": "acetyl", "molecule": "CC(=O)C(O)C(=O)OCCc1ccccc1", "product": "CC(=O)C([O-])C(=O)OCCc1ccccc1", "deprotonation_enthalpy_kcal_per_mol": 359.8}
{"substituent": "amino", "molecule": "NC(O)C(=O)OCCc1ccccc1", "product": "NC([O-])C(=O)OCCc1ccccc1", "deprotonation_enthalpy_kcal_per_mol": 361.3}
{"substituent": "ethyl", "molecule": "CCC(O)C(=O)OCCc1ccccc1", "product": "CCC([O-])C(=O)OCCc1ccccc1", "deprotonation_enthalpy_kcal_per_mol": 362.9}
{"substituent": "H", "molecule": "O=C(CO)OCCc1ccccc1", "product": "O=C(C[O-])OCCc1ccccc1", "deprotonation_enthalpy_kcal_per_mol": 366.4}
{"substituent": "cyclopropyl", "molecule": "O=C(OCCc1ccccc1)C(O)C1CC1", "product": "O=C(OCCc1ccccc1)C([O-])C1CC1", "deprotonation_enthalpy_kcal_per_mol": 366.5}